# Calculated geometry (isolated molecules, Å, at the energy minimum)

## COC(=O)[C@@H]1CCC(=O)[C@@H](Cl)C1, C8H11ClO3

Rotational constants (GHz): 1.517, 0.454, 0.416

23
C8H11ClO3
C 1.98 -0.80 0.87
C -0.99 0.72 -1.06
H 1.70 0.39 -0.91
C -0.19 0.26 0.14
H -0.70 -2.05 2.67
H -1.93 -0.33 1.29
H 0.02 1.15 0.74
H 2.25 0.07 1.47
O -1.95 0.15 -1.52
H -2.19 2.53 -2.53
Cl 0.04 0.06 3.35
C -1.15 2.31 -2.76
H -1.22 -1.61 0.32
O 1.56 -2.85 2.04
H -0.62 3.21 -3.06
C -0.19 -1.25 2.15
C 1.14 -0.34 -0.33
C 1.19 -1.75 1.73
H -1.11 1.56 -3.54
C -0.98 -0.75 0.95
H 0.93 -1.19 -0.98
H 2.89 -1.31 0.55
O -0.47 1.84 -1.59

## C=C[C@@H]1CCC[C@H](SC)N1, C8H15NS

Rotational constants (GHz): 1.800, 0.701, 0.573

25
C8H15NS
C 0.08 1.85 -0.08
H 1.42 -0.93 1.06
C 0.19 1.51 1.41
H 1.24 1.56 1.71
H -1.26 -2.40 0.73
H -0.35 2.24 2.01
C 0.51 -3.33 1.39
H -1.51 2.06 -2.63
H 1.56 -3.23 1.62
C -1.06 1.14 -2.99
S 0.72 1.10 -2.69
C -0.21 -2.29 0.97
H -1.20 1.07 -4.06
H 1.84 0.81 -0.69
H 0.53 2.82 -0.29
N 0.18 -0.52 -0.62
H -1.42 0.07 1.46
C -0.35 0.11 1.67
C 0.77 0.78 -0.91
H -0.97 1.90 -0.36
H -0.21 -0.17 2.72
H 0.06 -4.31 1.52
C 0.35 -0.91 0.78
H 0.60 -1.21 -1.22
H -1.53 0.28 -2.51

## C=C[C@@H](OC/C=C/[C@H]1CO1)SC, C9H14O2S

Rotational constants (GHz): 1.619, 0.313, 0.289

26
C9H14O2S
H 5.66 -0.97 0.38
H 0.23 1.46 1.53
H 3.88 -1.16 -1.38
H -2.22 -1.91 0.57
O 3.70 -1.76 0.64
O -0.92 0.10 0.50
H 2.33 0.83 -1.15
C 4.64 -0.69 0.62
C -2.51 0.67 -2.11
H -1.60 0.06 -2.11
H -4.20 0.39 1.00
H -2.59 1.20 -3.06
C 1.44 -0.02 0.55
H -4.04 -2.04 0.90
H -2.04 1.54 1.45
C 2.39 0.08 -0.37
H 0.29 1.61 -0.24
H 4.51 0.04 1.41
H 1.50 -0.78 1.31
C -3.16 -1.43 0.76
C -3.25 -0.10 0.82
C 0.26 0.90 0.59
C 3.59 -0.79 -0.40
H -3.38 0.03 -1.98
S -2.42 1.92 -0.82
C -2.10 0.83 0.61

## C=C[C@@H](OC/C=C\[C@@H]1CO1)SC, C9H14O2S

Rotational constants (GHz): 1.242, 0.463, 0.402

26
C9H14O2S
C -1.31 2.17 -0.16
C -2.35 1.13 -0.24
C 2.14 0.43 0.82
H 1.67 -3.77 1.74
C 1.17 -3.03 1.13
S 2.21 -0.03 -0.92
C -2.19 -0.08 -0.80
H 1.11 0.51 1.15
C 1.75 -2.55 0.03
C 1.15 -1.52 -0.86
H -0.36 1.98 -0.65
O -1.78 3.52 -0.32
H 2.63 1.40 0.91
H -0.34 0.28 -1.82
H -1.13 -1.24 -2.25
H -0.38 3.57 1.27
H -3.01 -0.78 -0.76
H -2.07 3.02 1.73
H 2.67 -0.30 1.44
H 0.19 -2.70 1.43
C -1.31 3.12 0.96
H 1.16 -1.87 -1.90
H 2.74 -2.88 -0.26
O -0.15 -1.23 -0.44
H -3.30 1.39 0.20
C -0.92 -0.55 -1.43

## C=C[C@@H](OC/C=C\[C@H]1CO1)SC, C9H14O2S

Rotational constants (GHz): 1.125, 0.478, 0.444

26
C9H14O2S
H 1.53 2.04 -2.87
C -2.08 0.39 0.22
C -1.88 0.38 1.68
H 1.13 -3.15 -1.48
O -3.13 1.28 -0.23
C -0.73 0.27 2.36
H -4.08 -0.53 0.34
H 1.23 -1.56 -2.28
H 3.22 0.66 -1.78
C 1.08 -2.07 -1.33
C 1.33 1.57 -1.92
H -2.79 0.46 2.25
S 2.39 -1.66 -0.17
H -0.81 0.26 3.44
H 1.31 0.84 2.45
C -3.34 -0.13 -0.34
C 0.68 0.14 1.88
C 2.26 0.83 -1.32
H 1.04 -0.87 2.09
O 0.80 0.42 0.50
H 2.85 0.46 0.69
H -1.21 0.39 -0.41
H 0.37 1.75 -1.46
H -3.35 -0.51 -1.35
C 2.08 0.14 -0.01
H 0.11 -1.81 -0.92